Calculated positions (Å), relaxed molecules. Atoms in the order of the SMILES, hydrogens last

# O/C(=C/Br)Cc1cccs1

Bonds of each atom but hydrogen, with their lengths:
O1: C2 1.365, H11 0.965
C2: O1 1.365, C3 1.333, C5 1.501
C3: C2 1.333, Br4 1.880, H12 1.077
Br4: C3 1.880
C5: C2 1.501, C6 1.499, H13 1.087, H14 1.093
C6: C5 1.499, C7 1.369, S10 1.721
C7: C6 1.369, C8 1.424, H15 1.081
C8: C7 1.424, C9 1.364, H16 1.079
C9: C8 1.364, S10 1.713, H17 1.077
S10: C6 1.721, C9 1.713

Angles: O1–C2–C3 117°, O1–C2–C5 116°, C3–C2–C5 127°, C2–C3–Br4 123°, C2–C5–C6 112°, C5–C6–C7 128°, C5–C6–S10 121°, C7–C6–S10 111°, C6–C7–C8 113°, C7–C8–C9 112°, C8–C9–S10 112°, C6–S10–C9 92°

C2=C3 E: O1 and Br4 on opposite sides

Positions:
O1 0.099 -1.495 -1.578
C2 -0.368 -1.777 -0.327
C3 -1.246 -2.773 -0.208
Br4 -1.912 -3.371 1.445
C5 0.206 -0.954 0.790
C6 0.202 0.507 0.455
C7 1.257 1.278 0.048
C8 0.886 2.621 -0.248
C9 -0.448 2.837 -0.065
S10 -1.255 1.422 0.464
H11 0.441 -0.593 -1.573
H12 -1.608 -3.321 -1.062
H13 -0.343 -1.152 1.707
H14 1.242 -1.261 0.952
H15 2.266 0.897 -0.019
H16 1.576 3.383 -0.575
H17 -0.999 3.751 -0.207

# N#CC/C=C/[C@@H](F)C=O

Bonds of each atom but hydrogen, with their lengths:
N1: C2 1.156
C2: N1 1.156, C3 1.461
C3: C2 1.461, C4 1.504, H10 1.091, H11 1.090
C4: C3 1.504, C5 1.328, H12 1.082
C5: C4 1.328, C6 1.496, H13 1.084
C6: C5 1.496, F7 1.381, C8 1.520, H14 1.091
F7: C6 1.381
C8: C6 1.520, O9 1.202, H15 1.103
O9: C8 1.202

Angles: N1–C2–C3 179°, C2–C3–C4 113°, C3–C4–C5 125°, C4–C5–C6 123°, C5–C6–F7 111°, C5–C6–C8 110°, F7–C6–C8 108°, C6–C8–O9 122°

C6 [C@@H]: H14, F7, C8 clockwise seen from C5
C4=C5 E: C3 and C6 on opposite sides

Positions:
N1 1.199 -2.739 -1.689
C2 1.101 -1.597 -1.839
C3 0.966 -0.151 -1.998
C4 0.458 0.540 -0.763
C5 0.163 -0.071 0.379
C6 -0.349 0.652 1.584
F7 -0.420 2.012 1.354
C8 -1.747 0.160 1.921
O9 -1.947 -0.898 2.455
H10 1.939 0.256 -2.279
H11 0.296 0.041 -2.836
H12 0.347 1.613 -0.842
H13 0.260 -1.145 0.491
H14 0.299 0.484 2.445
H15 -2.559 0.843 1.618

# COC(=O)[C@@H]1CCCO1

Bonds of each atom but hydrogen, with their lengths:
C1: O2 1.432, H10 1.088, H11 1.087, H12 1.084
O2: C1 1.432, C3 1.343
C3: O2 1.343, O4 1.202, C5 1.519
O4: C3 1.202
C5: C3 1.519, C6 1.529, O9 1.405, H13 1.087
C6: C5 1.529, C7 1.530, H14 1.089, H15 1.088
C7: C6 1.530, C8 1.532, H16 1.088, H17 1.088
C8: C7 1.532, O9 1.435, H18 1.089, H19 1.089
O9: C5 1.405, C8 1.435

Angles: C1–O2–C3 114°, O2–C3–O4 124°, O2–C3–C5 111°, O4–C3–C5 125°, C3–C5–C6 110°, C3–C5–O9 111°, C6–C5–O9 105°, C5–C6–C7 101°, C6–C7–C8 103°, C7–C8–O9 107°, C5–O9–C8 109°

Positions:
C1 -2.175 1.892 1.371
O2 -1.879 0.821 0.468
C3 -0.628 0.834 -0.019
O4 0.188 1.676 0.245
C5 -0.377 -0.388 -0.885
C6 0.144 -1.536 -0.020
C7 1.628 -1.178 0.086
C8 1.912 -0.476 -1.246
O9 0.640 -0.146 -1.823
H10 -1.513 1.853 2.233
H11 -2.052 2.850 0.872
H12 -3.206 1.745 1.672
H13 -1.291 -0.635 -1.420
H14 0.004 -2.470 -0.562
H15 -0.357 -1.609 0.943
H16 2.257 -2.053 0.234
H17 1.791 -0.492 0.915
H18 2.487 0.438 -1.107
H19 2.428 -1.122 -1.955